Reaction thermochemistry, computed (gas phase, 298.15 K, ±0.4 to 1.1 kcal/mol):

reaction: type | ΔH (kcal/mol)
- NC(=O)C1CCC([N+](=O)[O-])CC1 + methane (C) ⇌ CC1CCC([N+](=O)[O-])CC1 + formamide (NC=O): exchange of groups with methane | 7.5
- NC(=O)C1CCC([N+](=O)[O-])CC1 + 3 hydrogen ([H][H]) ⇌ NC(=O)C1CCC(N)CC1 + 2 water (O): reduction of the nitro group with hydrogen | -102.8
- NC(=O)C1CCC([N+](=O)[O-])CC1 + water (O) ⇌ ammonia (N) + O=C(O)C1CCC([N+](=O)[O-])CC1: hydrolysis of the C(=O)-N bond | 1.0
- NC(=O)C1CCC([N+](=O)[O-])CC1 + chlorine (ClCl) ⇌ NC(=O)C1CCC(Cl)([N+](=O)[O-])CC1 + hydrogen chloride (Cl): chlorination of a saturated carbon | -26.2
- NC(=O)C1CCC([N+](=O)[O-])CC1 + chlorine (ClCl) ⇌ NC(=O)C1(Cl)CCC([N+](=O)[O-])CC1 + hydrogen chloride (Cl): chlorination of a saturated carbon | -31.5
- ClCNc1ccccc1 + nitric acid (O[N+](=O)[O-]) ⇌ O=[N+]([O-])c1ccccc1NCCl + water (O): nitration of the aromatic ring with nitric acid | -31.1
- ClCNc1ccccc1 + chlorine (ClCl) ⇌ ClCNc1ccc(Cl)cc1 + hydrogen chloride (Cl): chlorination of the aromatic ring | -29.0
- ClCNc1ccccc1 + chlorine (ClCl) ⇌ ClC(Cl)Nc1ccccc1 + hydrogen chloride (Cl): chlorination of a saturated carbon | -25.5
- ClCNc1ccccc1 + water (O) ⇌ OCNc1ccccc1 + hydrogen chloride (Cl): exchange of chlorine for hydroxyl | 4.3
- ClCNc1ccccc1 + nitric acid (O[N+](=O)[O-]) ⇌ O=[N+]([O-])c1ccc(NCCl)cc1 + water (O): nitration of the aromatic ring with nitric acid | -31.6
- ClCNc1ccccc1 + chlorine (ClCl) ⇌ ClCNc1ccccc1Cl + hydrogen chloride (Cl): chlorination of the aromatic ring | -30.3
- FC(F)(F)c1ncccc1Cc1ccccc1 + methane (C) ⇌ Cc1ncccc1Cc1ccccc1 + fluoroform (FC(F)F): exchange of groups with methane | 0.9
- FC(F)(F)c1ncccc1Cc1ccccc1 + nitric acid (O[N+](=O)[O-]) ⇌ O=[N+]([O-])c1ccc(Cc2cccnc2C(F)(F)F)cc1 + water (O): nitration of the aromatic ring with nitric acid | -30.2
- FC(F)(F)c1ncccc1Cc1ccccc1 + nitric acid (O[N+](=O)[O-]) ⇌ O=[N+]([O-])c1cnc(C(F)(F)F)c(Cc2ccccc2)c1 + water (O): nitration of the aromatic ring with nitric acid | -27.1
- FC(F)(F)c1ncccc1Cc1ccccc1 + methane (C) ⇌ toluene (Cc1ccccc1) + Cc1cccnc1C(F)(F)F: exchange of groups with methane | 2.2
- FC(F)(F)c1ncccc1Cc1ccccc1 + chlorine (ClCl) ⇌ FC(F)(F)c1ncccc1Cc1ccc(Cl)cc1 + hydrogen chloride (Cl): chlorination of the aromatic ring | -29.1
- FC(F)(F)c1ncccc1Cc1ccccc1 + chlorine (ClCl) ⇌ FC(F)(F)c1ncccc1C(Cl)c1ccccc1 + hydrogen chloride (Cl): chlorination of a saturated carbon | -26.8
- FC(F)(F)c1ncccc1Cc1ccccc1 + chlorine (ClCl) ⇌ FC(F)(F)c1ncccc1Cc1ccccc1Cl + hydrogen chloride (Cl): chlorination of the aromatic ring | -30.0
- COC(=O)c1cccc(S(C)(=O)=O)c1NC(C)=O + water (O) ⇌ CC(=O)Nc1c(C(=O)O)cccc1S(C)(=O)=O + methanol (CO): hydrolysis of the C(=O)-O bond | 5.6
- COC(=O)c1cccc(S(C)(=O)=O)c1NC(C)=O + chlorine (ClCl) ⇌ COC(=O)c1cccc(S(=O)(=O)CCl)c1NC(C)=O + hydrogen chloride (Cl): chlorination of a saturated carbon | -22.3
- COC(=O)c1cccc(S(C)(=O)=O)c1NC(C)=O + nitric acid (O[N+](=O)[O-]) ⇌ COC(=O)c1c([N+](=O)[O-])ccc(S(C)(=O)=O)c1NC(C)=O + water (O): nitration of the aromatic ring with nitric acid | -23.3
- COC(=O)c1cccc(S(C)(=O)=O)c1NC(C)=O + nitric acid (O[N+](=O)[O-]) ⇌ COC(=O)c1cc([N+](=O)[O-])cc(S(C)(=O)=O)c1NC(C)=O + water (O): nitration of the aromatic ring with nitric acid | -27.0
- COC(=O)c1cccc(S(C)(=O)=O)c1NC(C)=O + water (O) ⇌ acetic acid (CC(=O)O) + COC(=O)c1cccc(S(C)(=O)=O)c1N: hydrolysis of the C(=O)-N bond | -6.1
- COC(=O)c1cccc(S(C)(=O)=O)c1NC(C)=O + methane (C) ⇌ ethane (CC) + COC(=O)c1cccc(S(C)(=O)=O)c1NC=O: exchange of groups with methane | 11.7
- COC(=O)CCCCC(=O)O ⇌ CCCCC(=O)OC + carbon dioxide (O=C=O): loss of carbon dioxide | -6.5
- COC(=O)CCCCC(=O)O + methane (C) ⇌ CCC(=O)OC + CCCC(=O)O: exchange of groups with methane | 2.7
- COC(=O)CCCCC(=O)O + methanol (CO) ⇌ COC(=O)CCCCC(=O)OC + water (O): esterification with methanol | -5.2
- COC(=O)CCCCC(=O)O + water (O) ⇌ methanol (CO) + O=C(O)CCCCC(=O)O: hydrolysis of the C(=O)-O bond | 5.6
- COC(=O)CCCCC(=O)O + methane (C) ⇌ propionic acid (CCC(=O)O) + CCCC(=O)OC: exchange of groups with methane | 2.6
- COC(=O)CCCCC(=O)O + methylamine (CN) ⇌ CNC(=O)CCCCC(=O)OC + water (O): condensation of the acid with methylamine | -6.6
- COC(=O)CCCCC(=O)O + chlorine (ClCl) ⇌ COC(=O)CC(Cl)CCC(=O)O + hydrogen chloride (Cl): chlorination of a saturated carbon | -31.1
- COC(=O)CCCCC(=O)O + chlorine (ClCl) ⇌ O=C(O)CCCCC(=O)OCCl + hydrogen chloride (Cl): chlorination of a saturated carbon | -26.7
- CC(=O)COC(=O)OCc1ccccc1 + nitric acid (O[N+](=O)[O-]) ⇌ CC(=O)COC(=O)OCc1ccccc1[N+](=O)[O-] + water (O): nitration of the aromatic ring with nitric acid | -28.6
- CC(=O)COC(=O)OCc1ccccc1 + chlorine (ClCl) ⇌ CC(=O)COC(=O)OC(Cl)c1ccccc1 + hydrogen chloride (Cl): chlorination of a saturated carbon | -28.4
- CC(=O)COC(=O)OCc1ccccc1 + methane (C) ⇌ COC(=O)OCC(C)=O + toluene (Cc1ccccc1): exchange of groups with methane | 4.9
- CC(=O)COC(=O)OCc1ccccc1 + water (O) ⇌ CC(=O)COC(=O)O + benzyl alcohol (OCc1ccccc1): hydrolysis of the C(=O)-O bond | 5.1
- CC(=O)COC(=O)OCc1ccccc1 + water (O) ⇌ CC(=O)CO + O=C(O)OCc1ccccc1: hydrolysis of the C(=O)-O bond | 1.0
- CC(=O)COC(=O)OCc1ccccc1 + hydrogen cyanide (C#N) ⇌ CC(O)(C#N)COC(=O)OCc1ccccc1: addition of hydrogen cyanide to the carbonyl group | -11.6
- CC(=O)COC(=O)OCc1ccccc1 + hydroxylamine (NO) ⇌ CC(COC(=O)OCc1ccccc1)=NO + water (O): oxime formation | -10.3
- CC(=O)COC(=O)OCc1ccccc1 + chlorine (ClCl) ⇌ CC(=O)COC(=O)OCc1ccc(Cl)cc1 + hydrogen chloride (Cl): chlorination of the aromatic ring | -28.7
- NCc1cccc(C(=O)CF)c1 + methylamine (CN) ⇌ CN=C(CF)c1cccc(CN)c1 + water (O): imine formation with methylamine | -0.5
- NCc1cccc(C(=O)CF)c1 + methane (C) ⇌ CCF + NCc1cccc(C=O)c1: exchange of groups with methane | 2.7
- NCc1cccc(C(=O)CF)c1 + nitric acid (O[N+](=O)[O-]) ⇌ NCc1ccc([N+](=O)[O-])c(C(=O)CF)c1 + water (O): nitration of the aromatic ring with nitric acid | -27.5
- NCc1cccc(C(=O)CF)c1 + nitric acid (O[N+](=O)[O-]) ⇌ NCc1cc(C(=O)CF)ccc1[N+](=O)[O-] + water (O): nitration of the aromatic ring with nitric acid | -27.2
- NCc1cccc(C(=O)CF)c1 + hydroxylamine (NO) ⇌ NCc1cccc(C(CF)=NO)c1 + water (O): oxime formation | -10.3
- NCc1cccc(C(=O)CF)c1 + methane (C) ⇌ methylamine (CN) + Cc1cccc(C(=O)CF)c1: exchange of groups with methane | 4.2
- NCc1cccc(C(=O)CF)c1 + chlorine (ClCl) ⇌ NCc1ccc(Cl)c(C(=O)CF)c1 + hydrogen chloride (Cl): chlorination of the aromatic ring | -26.3
- NCc1cccc(C(=O)CF)c1 + water (O) ⇌ NCc1cccc(C(O)(O)CF)c1: hydration of the carbonyl group | -7.0
- O=C(O)c1ccc2nc(F)[nH]c2c1 + methanol (CO) ⇌ COC(=O)c1ccc2nc(F)[nH]c2c1 + water (O): esterification with methanol | -4.9
- O=C(O)c1ccc2nc(F)[nH]c2c1 + nitric acid (O[N+](=O)[O-]) ⇌ O=C(O)c1cc([N+](=O)[O-])c2nc(F)[nH]c2c1 + water (O): nitration of the aromatic ring with nitric acid | -23.8
- O=C(O)c1ccc2nc(F)[nH]c2c1 + nitric acid (O[N+](=O)[O-]) ⇌ O=C(O)c1ccc2nc(F)[nH]c2c1[N+](=O)[O-] + water (O): nitration of the aromatic ring with nitric acid | -23.3
- O=C(O)c1ccc2nc(F)[nH]c2c1 + methylamine (CN) ⇌ CNC(=O)c1ccc2nc(F)[nH]c2c1 + water (O): condensation of the acid with methylamine | -5.7
- O=C(O)c1ccc2nc(F)[nH]c2c1 + chlorine (ClCl) ⇌ O=C(O)c1cc(Cl)c2nc(F)[nH]c2c1 + hydrogen chloride (Cl): chlorination of the aromatic ring | -27.2
- O=C(O)c1ccc2nc(F)[nH]c2c1 + chlorine (ClCl) ⇌ O=C(O)c1cc2[nH]c(F)nc2cc1Cl + hydrogen chloride (Cl): chlorination of the aromatic ring | -22.3
- O=C(O)c1ccc2nc(F)[nH]c2c1 + methane (C) ⇌ Cc1ccc2nc(F)[nH]c2c1 + formic acid (O=CO): exchange of groups with methane | 11.1
- O=C(O)c1ccc2nc(F)[nH]c2c1 ⇌ Fc1nc2ccccc2[nH]1 + carbon dioxide (O=C=O): loss of carbon dioxide | -3.3
- C#Cc1cc([N+](=O)[O-])on1 + chlorine (ClCl) ⇌ C#Cc1noc([N+](=O)[O-])c1Cl + hydrogen chloride (Cl): chlorination of the aromatic ring | -21.6
- C#Cc1cc([N+](=O)[O-])on1 + hydrogen ([H][H]) ⇌ C=Cc1cc([N+](=O)[O-])on1: hydrogenation of the C#C bond to C=C | -45.8
- C#Cc1cc([N+](=O)[O-])on1 + 3 hydrogen ([H][H]) ⇌ C#Cc1cc(N)on1 + 2 water (O): reduction of the nitro group with hydrogen | -122.6
- C#Cc1cc([N+](=O)[O-])on1 + nitric acid (O[N+](=O)[O-]) ⇌ C#Cc1noc([N+](=O)[O-])c1[N+](=O)[O-] + water (O): nitration of the aromatic ring with nitric acid | -13.0
- N#CCOCO + water (O) ⇌ NC(=O)COCO: addition of water to the C≡N bond | -21.3
- N#CCOCO ⇌ N#CCOC=O + hydrogen ([H][H]): loss of hydrogen from the alcohol | 6.2
- N#CCOCO + chlorine (ClCl) ⇌ N#CCOC(O)Cl + hydrogen chloride (Cl): chlorination of a saturated carbon | -32.2
- N#CCOCO + chlorine (ClCl) ⇌ N#CC(Cl)OCO + hydrogen chloride (Cl): chlorination of a saturated carbon | -26.4
- N#CCOCO + methane (C) ⇌ hydrogen cyanide (C#N) + CCOCO: exchange of groups with methane | 4.8
- N#CCOCO + methane (C) ⇌ acetonitrile (CC#N) + COCO: exchange of groups with methane | -0.3
- COc1ccc(CC(CO)CCl)cc1 + chlorine (ClCl) ⇌ COc1ccc(CC(CCl)C(O)Cl)cc1 + hydrogen chloride (Cl): chlorination of a saturated carbon | -33.8
- COc1ccc(CC(CO)CCl)cc1 + chlorine (ClCl) ⇌ OCC(CCl)Cc1ccc(OCCl)cc1 + hydrogen chloride (Cl): chlorination of a saturated carbon | -30.1
- COc1ccc(CC(CO)CCl)cc1 + nitric acid (O[N+](=O)[O-]) ⇌ COc1ccc(CC(CO)CCl)c([N+](=O)[O-])c1 + water (O): nitration of the aromatic ring with nitric acid | -27.7
- COc1ccc(CC(CO)CCl)cc1 ⇌ C=C(CO)Cc1ccc(OC)cc1 + hydrogen chloride (Cl): loss of hydrogen chloride | 14.7
- COc1ccc(CC(CO)CCl)cc1 + chlorine (ClCl) ⇌ COc1ccc(CC(CO)CCl)cc1Cl + hydrogen chloride (Cl): chlorination of the aromatic ring | -27.5
- COc1ccc(CC(CO)CCl)cc1 + water (O) ⇌ COc1ccc(CC(CO)CO)cc1 + hydrogen chloride (Cl): exchange of chlorine for hydroxyl | 6.1
- COc1ccc(CC(CO)CCl)cc1 + methane (C) ⇌ chloromethane (CCl) + COc1ccc(CC(C)CO)cc1: exchange of groups with methane | 5.7
- COc1ccc(CC(CO)CCl)cc1 + methane (C) ⇌ ethanol (CCO) + COc1ccc(CCCCl)cc1: exchange of groups with methane | 4.7
- OC(=CCl)Cc1ccccc1 + hydrogen bromide (Br) ⇌ OC(Br)(CCl)Cc1ccccc1: addition of hydrogen bromide to the C=C bond | -15.1
- OC(=CCl)Cc1ccccc1 + water (O) ⇌ OC(O)(CCl)Cc1ccccc1: addition of water to the C=C bond | -15.1
- OC(=CCl)Cc1ccccc1 + 1,3-butadiene (C=CC=C) ⇌ OC1(Cc2ccccc2)CC=CCC1Cl: Diels-Alder reaction with 1,3-butadiene | -39.3
- OC(=CCl)Cc1ccccc1 + methane (C) ⇌ ethylbenzene (CCc1ccccc1) + OC=CCl: exchange of groups with methane | 8.3
- OC(=CCl)Cc1ccccc1 + chlorine (ClCl) ⇌ OC(=CCl)C(Cl)c1ccccc1 + hydrogen chloride (Cl): chlorination of a saturated carbon | -26.0
- OC(=CCl)Cc1ccccc1 + hydrogen chloride (Cl) ⇌ OC(Cl)(CCl)Cc1ccccc1: addition of hydrogen chloride to the C=C bond | -13.4
- OC(=CCl)Cc1ccccc1 + hydrogen ([H][H]) ⇌ OC(CCl)Cc1ccccc1: hydrogenation of the C=C bond | -24.8
- OC(=CCl)Cc1ccccc1 + hydrogen bromide (Br) ⇌ OC(Cc1ccccc1)C(Cl)Br: addition of hydrogen bromide to the C=C bond | -8.9